Computed geometry (isolated molecules, Å, at the energy minimum):

49
C16H25N5O2S
H -0.650 1.611 -1.690
H -3.722 -3.290 -0.148
N 3.383 1.002 0.050
H 4.616 -0.450 -1.896
H 5.661 -1.348 -0.785
C 0.238 -0.918 -0.357
H -4.488 -1.404 -1.878
C -2.588 -1.800 0.905
H 3.559 0.914 2.843
C -3.897 -2.552 0.640
H -3.052 0.499 -2.797
C -5.024 -1.613 0.208
H -0.942 0.233 1.707
H -3.522 0.622 0.170
H -5.442 -0.067 -1.250
C -2.247 -0.997 -0.335
H 1.806 0.967 3.023
H -1.791 -2.502 1.159
C 2.616 0.597 2.401
C -4.637 -0.762 -1.004
H -5.271 -0.947 1.039
H 5.668 1.781 -1.170
H -2.730 -1.128 1.757
C 2.462 1.130 1.024
H 4.783 -0.030 1.118
C -0.995 -0.101 -0.350
H 5.752 2.180 0.550
C 1.430 1.792 0.387
C -1.198 0.675 -1.668
H 6.760 0.883 -0.106
C 5.786 1.366 -0.171
H -2.115 -1.695 -1.172
S -0.159 2.155 0.990
H -3.016 1.890 -1.720
C 4.715 -0.818 -0.877
N 2.954 1.537 -1.110
N -1.018 0.753 0.842
O -0.738 3.126 0.133
C 4.692 0.347 0.100
C -3.351 -0.012 -0.704
H -5.922 -2.193 -0.008
H 3.896 -1.507 -0.676
H 2.589 -0.493 2.390
O -0.075 2.350 2.402
C -2.729 0.845 -1.814
N 1.183 -1.585 -0.305
H -4.195 -3.106 1.531
N 1.764 2.015 -0.913
H -0.800 0.047 -2.464

Structure: Cc1c(S(=O)(=O)N[C@]2(C#N)CC[C@H]3CCCC[C@@H]32)nnn1C(C)C